# Proton affinities (computed, gas phase, 298.15 K, machine-learned potential, ±0.02 eV)

## OCCCCCS

ion formed,atom,proton affinity (eV)
[OH2+]CCCCCS,O,8.850
OCCCCC[SH2+],S,8.375

## O=CC1NCCCCN1

ion formed,atom,proton affinity (eV)
O=CC1NCCCC[NH2+]1,N,9.865

## NC(=O)C(O)(O)CCO

ion formed,atom,proton affinity (eV)
NC(=[OH+])C(O)(O)CCO,O,9.501
NC(=O)C(O)([OH2+])CCO,O,8.983